Computed geometry (gas phase, Å, at the energy minimum)

**CS(=O)(=O)C(=O)/C=C\[C@H](O)CC(=O)O, C7H10O6S**

24
CS(=O)(=O)C(=O)/C=C\[C@H](O)CC(=O)O C7H10O6S
C 1.1152 -0.2537 -1.3979
H -1.5943 -2.7835 -3.6917
C -0.2195 -0.3722 -2.1319
C 0.7224 1.5017 0.4003
O -0.4955 -0.4730 1.0315
O 0.9220 1.5114 3.5648
H -0.6524 -0.8108 3.8014
H -1.4457 0.4827 4.7501
O -1.2046 2.4925 2.7304
H -1.0573 -0.2276 -1.4515
H -2.1907 -0.0904 3.2262
H 1.1578 -1.0315 -0.6321
O 2.2041 -0.3704 -2.2934
C -1.2594 0.0874 3.7540
C 1.2447 1.0963 -0.7665
O 0.5154 -2.5412 -2.8884
O -1.5954 -1.9127 -3.2734
C -0.3612 -1.7171 -2.7869
S -0.3545 1.3546 2.9317
H 0.9003 2.5057 0.7587
H 2.1539 -1.2607 -2.6587
H -0.2865 0.3887 -2.9118
C -0.0556 0.6254 1.2768
H 1.8369 1.7984 -1.3417

Rotational constants (GHz): 1.288, 0.271, 0.247

**CS(=O)(=O)C(=O)/C=C/[C@H](O)[SiH3], C5H10O4SSi**

21
CS(=O)(=O)C(=O)/C=C/[C@H](O)[SiH3] C5H10O4SSi
O 1.0060 -1.9423 1.8074
H 2.5729 -0.3342 3.3581
O 1.0053 1.5593 1.9899
H -0.8970 -0.8945 -3.3237
H -0.2519 1.1383 -0.2653
C -2.0753 0.3515 -1.1739
C 0.6677 -0.9614 1.1915
H -1.1221 -1.7597 0.3084
H -3.3106 -0.7479 -0.1376
S 1.7515 0.5272 1.3261
O -2.9793 -0.7344 -1.0400
C 3.0150 -0.0525 2.4085
H -2.5690 1.3095 -0.9669
Si -1.5578 0.3819 -3.0075
C -0.8720 0.2503 -0.3115
H 3.5272 -0.8900 1.9474
H 3.6830 0.7983 2.5255
H -0.6270 1.5087 -3.2006
O 2.3229 0.7817 0.0338
H -2.7650 0.5694 -3.8288
C -0.5245 -0.8590 0.3593

Rotational constants (GHz): 1.619, 0.418, 0.379

**CS(=O)(=O)C(=O)/C=C/[C@H](O)c1ccc(Cl)cc1, C11H11ClO4S**

28
CS(=O)(=O)C(=O)/C=C/[C@H](O)c1ccc(Cl)cc1 C11H11ClO4S
O 2.1698 -0.4817 1.6827
Cl -3.9516 -2.5394 3.3674
H -1.9141 -3.3541 1.5754
C 1.7753 0.1344 -0.9094
H 2.1696 -0.7558 2.6022
C 0.5732 1.5468 -4.6477
H 0.0599 1.2040 -0.2875
C -2.2620 -0.4399 3.2773
H 0.1275 -2.1826 0.7849
H -0.2620 2.1209 -5.0434
C -0.2475 -0.4133 1.9402
C -1.1126 0.2073 2.8343
C -0.5411 -1.6989 1.4843
H -2.9368 0.0369 3.9723
C 1.0041 0.2898 1.4601
C -1.6793 -2.3590 1.9224
H -0.8918 1.2045 3.1926
O 0.2952 2.7094 -2.3293
H 1.5094 2.0779 -4.7839
H 0.6117 0.5577 -5.0910
S 0.2293 1.4046 -2.9254
C -2.5314 -1.7197 2.8170
H 2.6226 -0.4712 -0.6195
H 1.0755 1.2509 1.9842
O -0.9439 0.5973 -2.7467
C 1.6782 0.4234 -2.3384
C 0.9033 0.5876 -0.0017
O 2.4698 0.0622 -3.1735

Rotational constants (GHz): 0.728, 0.161, 0.147

**CS(=O)(=O)C(=O)/C=C\[C@H](O)c1ccc(Cl)cc1, C11H11ClO4S**

28
CS(=O)(=O)C(=O)/C=C\[C@H](O)c1ccc(Cl)cc1 C11H11ClO4S
H -1.7533 2.4797 -1.9736
Cl -4.9946 -2.1925 1.2167
C 0.2885 1.7548 0.3269
C -2.7624 1.0202 0.4518
H -0.9050 -1.2716 -1.2095
C 4.1533 -1.7526 -0.4531
C -3.7377 -1.1600 0.6260
C -1.7100 -0.8630 -0.6148
H -0.0513 2.6033 0.9104
C -2.7162 -1.6989 -0.1433
O 4.5431 0.7399 0.2261
C -3.7729 0.1959 0.9273
H -0.0608 0.8965 -1.6001
C -1.7252 0.4981 -0.3216
H 1.9812 1.5072 1.5450
O -1.1200 2.6564 -1.2741
S 3.7117 -0.3799 0.5580
O 3.5950 -0.8123 1.9207
H -2.7134 -2.7545 -0.3708
C 2.0140 0.0091 -0.0196
H 5.1573 -2.0217 -0.1327
O 1.5308 -0.6648 -0.8976
H -2.7852 2.0791 0.6698
H 3.4585 -2.5669 -0.2754
C 1.4248 1.1443 0.6922
H -4.5804 0.5929 1.5244
C -0.6178 1.4076 -0.8151
H 4.1479 -1.4461 -1.4940

Rotational constants (GHz): 0.715, 0.165, 0.146

**CS(=O)(=O)C(=O)/C=C/[C@H](O)c1ccncc1, C10H11NO4S**

27
CS(=O)(=O)C(=O)/C=C/[C@H](O)c1ccncc1 C10H11NO4S
H 0.4054 -2.8814 -4.1038
O -1.8883 -1.8239 0.9429
C -1.4510 -1.1063 -0.1937
S 0.4386 2.9781 0.7018
O 1.5653 2.3459 0.0765
H 0.1742 4.7477 2.2345
C 1.6291 -3.1134 -1.1099
O -0.1188 2.1768 3.1382
H -0.5302 0.8492 -0.5369
C -0.7892 0.5594 1.5420
H -2.2940 -0.8894 -0.8607
H 2.4988 -3.5538 -0.6403
H -1.1449 -0.0869 2.3323
O -0.6670 3.4205 -0.1001
C -0.4088 -1.8698 -0.9844
H 1.7847 3.9717 2.3587
H 1.4077 5.0355 0.9681
C 0.6976 -2.4235 -0.3467
C 1.0087 4.3229 1.6868
H -1.3619 -1.6237 -2.9012
H -2.1737 -2.6933 0.6545
N 1.5326 -3.2785 -2.4335
C 0.4714 -2.7392 -3.0329
C -0.5200 -2.0325 -2.3583
C -0.8823 0.2019 0.2565
H 0.8279 -2.3201 0.7214
C -0.2118 1.8263 1.9883

Rotational constants (GHz): 0.915, 0.241, 0.221

**CS(=O)(=O)C(=O)/C=C\[C@H](O)c1ccncc1, C10H11NO4S**

27
CS(=O)(=O)C(=O)/C=C\[C@H](O)c1ccncc1 C10H11NO4S
S 2.2932 3.0758 -0.6795
H -3.5170 -4.2848 0.2593
H -3.0242 -1.8762 3.5423
O -0.1006 -1.4331 -1.3968
O 1.7418 3.9573 -1.6663
H 3.9294 2.2654 -2.1636
H -1.8924 0.7672 -0.1303
C 1.3866 1.4927 -0.8284
C 3.9319 2.6294 -1.1413
C -2.0414 -2.7495 -0.0198
H -0.4598 2.6231 -0.6650
C -3.0044 -3.4434 0.7074
O 2.0039 0.4851 -1.0938
H 4.5036 3.5512 -1.0597
C -0.3651 -0.8533 -0.1359
O 2.2706 3.4351 0.7073
C -1.4033 -1.6748 0.5819
N -3.3584 -3.1437 1.9580
H 0.7200 -1.0319 -1.7023
H -1.7921 -3.0392 -1.0286
H -1.2912 -0.5257 2.4080
C -1.7615 -1.3507 1.8878
C -0.8369 0.5798 -0.2879
C -2.7334 -2.1081 2.5261
H 0.5471 -0.8505 0.4711
C -0.0524 1.6238 -0.5974
H 4.3061 1.8792 -0.4524

Rotational constants (GHz): 1.474, 0.188, 0.179